Calculated reaction thermochemistry (isolated molecules, 298.15 K, ±4 kJ/mol)

reaction: ΔH (kJ/mol)
CN(c1ncn[nH]1)C1COC2COCCC2C1 + chlorine, ClCl ⇌ CN(c1nc(Cl)n[nH]1)C1COC2COCCC2C1 + hydrogen chloride, Cl: -95
CN(c1ncn[nH]1)C1COC2COCCC2C1 + chlorine, ClCl ⇌ ClCN(c1ncn[nH]1)C1COC2COCCC2C1 + hydrogen chloride, Cl: -134
CN(c1ncn[nH]1)C1COC2COCCC2C1 + chlorine, ClCl ⇌ CN(c1ncn[nH]1)C1COC2COC(Cl)CC2C1 + hydrogen chloride, Cl: -122
CN(c1ncn[nH]1)C1COC2COCCC2C1 + nitric acid, O[N+](=O)[O-] ⇌ CN(c1nc([N+](=O)[O-])n[nH]1)C1COC2COCCC2C1 + water, O: -105
CN(c1ncno1)C1CC(C(O)c2ccncn2)N1 ⇌ CN(c1ncno1)C1CC(=Cc2ccncn2)N1 + water, O: 5
CN(c1ncno1)C1CC(C(O)c2ccncn2)N1 ⇌ CN(c1ncno1)C1CC(C(=O)c2ccncn2)N1 + hydrogen, [H][H]: 76
CN(c1ncno1)C1CC(C(O)c2ccncn2)N1 + chlorine, ClCl ⇌ CN(c1ncno1)C1CC(C(O)c2cc(Cl)ncn2)N1 + hydrogen chloride, Cl: -125
CN(c1ncno1)C1CC(C(O)c2ccncn2)N1 + chlorine, ClCl ⇌ CN(c1ncno1)C1CC(C(O)(Cl)c2ccncn2)N1 + hydrogen chloride, Cl: -134
CN(c1ncno1)C1CC(C(O)c2ccncn2)N1 + chlorine, ClCl ⇌ CN(c1ncno1)C1CC(C(O)c2ccnc(Cl)n2)N1 + hydrogen chloride, Cl: -121
CN(c1ncno1)C1CC(C(O)c2ccncn2)N1 + nitric acid, O[N+](=O)[O-] ⇌ CN(c1nc([N+](=O)[O-])no1)C1CC(C(O)c2ccncn2)N1 + water, O: -78
CN(c1ncno1)C1CC(C(O)c2ccncn2)N1 + methane, C ⇌ CC1CC(N(C)c2ncno2)N1 + OCc1ccncn1: 34
CN(c1nnc(N)cc1S(C)(=O)=O)C1(O)CCCC1 ⇌ CN(C1=CCCC1)c1nnc(N)cc1S(C)(=O)=O + water, O: 54
CN(c1nnc(N)cc1S(C)(=O)=O)C1(O)CCCC1 + chlorine, ClCl ⇌ CS(=O)(=O)c1cc(N)nnc1N(CCl)C1(O)CCCC1 + hydrogen chloride, Cl: -122
CN(c1nnc(N)cc1S(C)(=O)=O)C1(O)CCCC1 + chlorine, ClCl ⇌ CN(c1nnc(N)c(Cl)c1S(C)(=O)=O)C1(O)CCCC1 + hydrogen chloride, Cl: -89
CN(c1nnc(N)cc1S(C)(=O)=O)C1(O)CCCC1 + nitric acid, O[N+](=O)[O-] ⇌ CN(c1nnc(N)c([N+](=O)[O-])c1S(C)(=O)=O)C1(O)CCCC1 + water, O: -70
CN(c1nnc(N)cc1S(C)(=O)=O)C1(O)CCCC1 + chlorine, ClCl ⇌ CN(c1nnc(N)cc1S(=O)(=O)CCl)C1(O)CCCC1 + hydrogen chloride, Cl: -91
CN(c1nncn1CCO)C1CCCCc2nc[nH]c21 + chlorine, ClCl ⇌ CN(c1nnc(Cl)n1CCO)C1CCCCc2nc[nH]c21 + hydrogen chloride, Cl: -103
CN(c1nncn1CCO)C1CCCCc2nc[nH]c21 + methane, C ⇌ ethanol, CCO + CN(c1nncn1C)C1CCCCc2nc[nH]c21: 26
CN(c1nncn1CCO)C1CCCCc2nc[nH]c21 ⇌ CN(c1nncn1CC=O)C1CCCCc2nc[nH]c21 + hydrogen, [H][H]: 93
CN(c1nncn1CCO)C1CCCCc2nc[nH]c21 + chlorine, ClCl ⇌ CN(c1nncn1CCO)C1CCC(Cl)Cc2nc[nH]c21 + hydrogen chloride, Cl: -121
CN(c1nncn1CCO)C1CCCCc2nc[nH]c21 + chlorine, ClCl ⇌ CN(c1nncn1CCO)C1(Cl)CCCCc2nc[nH]c21 + hydrogen chloride, Cl: -126
CN(c1nncn1CCO)C1CCCCc2nc[nH]c21 ⇌ C=Cn1cnnc1N(C)C1CCCCc2nc[nH]c21 + water, O: 44
CN(c1nncn1CCO)C1CCCCc2nc[nH]c21 + nitric acid, O[N+](=O)[O-] ⇌ CN(c1nnc([N+](=O)[O-])n1CCO)C1CCCCc2nc[nH]c21 + water, O: -86
CN(c1nncn1CCO)C1CCCCc2nc[nH]c21 + methane, C ⇌ CCn1cnnc1N(C)C1CCCCc2nc[nH]c21 + methanol, CO: 31